## Conformers (calculated, gas phase, atoms numbered as in the SMILES, hydrogens last, from a machine-learned potential, ±0.4 kJ/mol)

### CS[C@H]1N[C@@H](NC(=O)c2ncns2)C[C@](C)(S)[C@@H]1OC(F)(F)F

conformer	shape	ΔE (kJ/mol)
1	C1-S2-C3-N4 -57°; N4-C5-N6-C7 -152°; C5-N6-C7-O8 2°; N6-C7-C9-N10 1°; C14-C15-S17-H37 -178°; S2 on C3 equatorial; N6 on C5 equatorial; C16 on C15 equatorial; S17 on C15 axial; O19 on C18 equatorial	0.00
2	C1-S2-C3-N4 150°; N4-C5-N6-C7 -81°; C5-N6-C7-O8 -4°; N6-C7-C9-N10 -3°; C14-C15-S17-H37 -46°; S2 on C3 equatorial; N6 on C5 equatorial; C16 on C15 equatorial; S17 on C15 axial; O19 on C18 equatorial	10.10
3	C1-S2-C3-N4 78°; N4-C5-N6-C7 -146°; C5-N6-C7-O8 3°; N6-C7-C9-N10 4°; C14-C15-S17-H37 29°; S2 on C3 equatorial; N6 on C5 equatorial; C16 on C15 equatorial; S17 on C15 axial; O19 on C18 equatorial	15.30
4	C1-S2-C3-N4 -56°; N4-C5-N6-C7 -88°; C5-N6-C7-O8 -176°; N6-C7-C9-N10 17°; C14-C15-S17-H37 -180°; S2 on C3 equatorial; N6 on C5 equatorial; C16 on C15 equatorial; S17 on C15 axial; O19 on C18 equatorial	15.59
5	C1-S2-C3-N4 150°; N4-C5-N6-C7 -149°; C5-N6-C7-O8 178°; N6-C7-C9-N10 -13°; C14-C15-S17-H37 -178°; S2 on C3 equatorial; N6 on C5 equatorial; C16 on C15 equatorial; S17 on C15 axial; O19 on C18 equatorial	22.36

### C#C[C@@H]1CC[C@@H](CO)CC1

conformer	shape	ΔE (kJ/mol)
1	C5-C6-C7-O8 -59°; C6-C7-O8-H20 -65°; C2 on C3 equatorial; C7 on C6 equatorial	0.00
2	C5-C6-C7-O8 62°; C6-C7-O8-H20 179°; C2 on C3 equatorial; C7 on C6 equatorial	0.62
3	C5-C6-C7-O8 -177°; C6-C7-O8-H20 61°; C2 on C3 axial; C7 on C6 axial	6.67
4	C5-C6-C7-O8 64°; C6-C7-O8-H20 180°; C2 on C3 axial; C7 on C6 axial	11.55
5	C5-C6-C7-O8 63°; C6-C7-O8-H20 -81°; C2 on C3 axial; C7 on C6 axial	15.88

### C#C/C(=C/[C@]1(C)COC[C@H]1C(N)=O)N(C)C(=O)OC

conformer	shape	ΔE (kJ/mol)
1	C3-C4-C5-C6 -26°; C9-C10-C11-N12 -145°; C10-C11-N12-H30 -173°; C2-C3-N14-C15 -54°; C3-N14-C16-O17 11°; hydrogen bond N12-H···O17 2.01 Å	0.00
2	C3-C4-C5-C6 -108°; C9-C10-C11-N12 -153°; C10-C11-N12-H30 -168°; C2-C3-N14-C15 49°; C3-N14-C16-O17 -16°; hydrogen bond N12-H···O17 2.01 Å	11.65
3	C3-C4-C5-C6 3°; C9-C10-C11-N12 -179°; C10-C11-N12-H30 -23°; C2-C3-N14-C15 -77°; C3-N14-C16-O17 -167°	15.84
4	C3-C4-C5-C6 -22°; C9-C10-C11-N12 36°; C10-C11-N12-H30 -177°; C2-C3-N14-C15 -53°; C3-N14-C16-O17 -173°; hydrogen bond N12-H···O8 2.13 Å	16.60

### C#C/C(=C/[C@]1(C)COC[C@@H]1C(N)=O)N(C)C(=O)OC

conformer	shape	ΔE (kJ/mol)
1	C3-C4-C5-C6 -24°; C9-C10-C11-N12 150°; C10-C11-N12-H30 170°; C2-C3-N14-C15 -57°; C3-N14-C16-O17 10°; hydrogen bond N12-H···O17 1.97 Å	0.00
2	C3-C4-C5-C6 9°; C9-C10-C11-N12 -153°; C10-C11-N12-H30 179°; C2-C3-N14-C15 -62°; C3-N14-C16-O17 16°; hydrogen bond N12-H···O17 1.96 Å	16.54
3	C3-C4-C5-C6 114°; C9-C10-C11-N12 136°; C10-C11-N12-H30 179°; C2-C3-N14-C15 -68°; C3-N14-C16-O17 -170°	19.10
4	C3-C4-C5-C6 28°; C9-C10-C11-N12 -41°; C10-C11-N12-H30 177°; C2-C3-N14-C15 49°; C3-N14-C16-O17 -14°; hydrogen bond N12-H···O8 2.07 Å	22.56

### C#C/C(=C\[C@]1(C)COC[C@H]1C(N)=O)N(C)C(=O)OC

conformer	shape	ΔE (kJ/mol)
1	C3-C4-C5-C6 176°; C9-C10-C11-N12 -167°; C10-C11-N12-H30 0°; C2-C3-N14-C15 -53°; C3-N14-C16-O17 11°; hydrogen bond N12-H···O17 2.02 Å	0.00
2	C3-C4-C5-C6 -18°; C9-C10-C11-N12 -167°; C10-C11-N12-H30 -12°; C2-C3-N14-C15 61°; C3-N14-C16-O17 170°	6.67
3	C3-C4-C5-C6 -64°; C9-C10-C11-N12 -147°; C10-C11-N12-H30 -170°; C2-C3-N14-C15 -67°; C3-N14-C16-O17 -169°	12.43
4	C3-C4-C5-C6 -65°; C9-C10-C11-N12 -146°; C10-C11-N12-H30 -10°; C2-C3-N14-C15 127°; C3-N14-C16-O17 -178°	15.02
5	C3-C4-C5-C6 65°; C9-C10-C11-N12 37°; C10-C11-N12-H30 -6°; C2-C3-N14-C15 54°; C3-N14-C16-O17 169°; hydrogen bond N12-H···O8 2.08 Å	17.50

### CP(C)[C@H](N)C(=O)NCc1ccncc1

conformer	shape	ΔE (kJ/mol)
1	C1-P2-C4-N5 86°; P2-C4-N5-H23 158°; P2-C4-C6-O7 -75°; C4-C6-N8-C9 -173°; C6-N8-C9-C10 81°	0.00
2	C1-P2-C4-N5 -169°; P2-C4-N5-H23 156°; P2-C4-C6-O7 -76°; C4-C6-N8-C9 -178°; C6-N8-C9-C10 -94°	2.93
3	C1-P2-C4-N5 88°; P2-C4-N5-H23 156°; P2-C4-C6-O7 -76°; C4-C6-N8-C9 -179°; C6-N8-C9-C10 -80°	7.75